Calculated enthalpies of isomers (isolated molecules, 298.15 K):

**C9H13NO3S (±0.6 kcal/mol)**

isomer: enthalpy above the lowest of these (kcal/mol)
C[C@@H]1Cc2cnoc2[C@@H](S(C)(=O)=O)C1: 25.1
CCCNS(=O)(=O)c1cccc(O)c1: 0.0

**C6H13O4P (±0.2 kcal/mol)**

O=P(O)(O)[C@@H]1CCC[C@@H]1CO: 1.1
O=P(O)(O)[C@@H]1CCC[C@H]1CO: 0.0

**C14H10F2N2O (±0.8 kcal/mol)**

C#Cc1nc(C)c(C(F)F)c2ccc(/C=N/O)cc12: 38.6
COc1cccc2c(C(F)F)c3cnncc3cc12: 0.0